Calculated tautomers (gas phase, 298.15 K, machine-learned potential, ±1.4 kJ/mol)

tautomer A: tautomer B; ΔH (A to B) (kJ/mol); ΔG (A to B) (kJ/mol); B at equilibrium (%)
- CC(N=O)Oc1ccccc1: CC(=NO)Oc1ccccc1; -75.0; -78.9; >99
- Cc1c[nH]nc1N: Cc1cn[nH]c1N; 12.7; 9.1; 2
- CC1C=NN=C1N: Cc1cn[nH]c1N; -57.0; -62.2; >99
- CC1C=NNC1=N: Cc1cn[nH]c1N; -54.4; -57.5; >99
- Cc1c[nH][nH]c1=N: Cc1cn[nH]c1N; -71.8; -77.9; >99
- COC(=O)C1=NC(F)=NC(=O)C1: COC(=O)c1cc(O)nc(F)n1; -99.2; -95.5; >99
- COC(=O)c1cc(=O)[nH]c(F)n1: COC(=O)c1cc(O)nc(F)n1; -8.6; -7.8; 96
- COC(=O)c1cc(=O)nc(F)[nH]1: COC(=O)c1cc(O)nc(F)n1; -22.7; -20.6; >99
- C=CC[SiH2]C=CO: C=CC[SiH2]CC=O; -34.2; -33.8; >99